# Tautomeric equilibria, computed (isolated molecules, 298.15 K, from a machine-learned potential, ±0.5 kcal/mol)

tautomer A        tautomer B           ΔH (A to B) (kcal/mol)  ΔG (A to B) (kcal/mol)  B at equilibrium (%)
COC(=S)Cc1ccncc1  COC(S)=Cc1ccncc1     12.7                    11.9                    <1
COC(=S)Cc1ccncc1  COC(=S)C=C1C=CNC=C1  11.0                    11.3                    <1
COCC(=S)C(=O)O    COC=C(S)C(=O)O       -9.9                    -10.6                   >99